Tautomeric equilibria, calculated (isolated molecules, 298.15 K, ±0.6 kcal/mol)

| tautomer A | tautomer B | ΔH (A to B) (kcal/mol) | ΔG (A to B) (kcal/mol) |
| --- | --- | --- | --- |
| C=C(O)Oc1nc(CN)co1 | CC(=O)Oc1nc(CN)co1 | -21.3 | -22.3 |
| CC(C)N1CCC(C(=O)O)C=C1O | CC(C)N1CCC(C(=O)O)CC1=O | -23.4 | -23.5 |
| CC(C)N1CCC(=C(O)O)CC1=O | CC(C)N1CCC(C(=O)O)CC1=O | -24.7 | -24.0 |
| CC(C)N1CCC(=C(O)O)C=C1O | CC(C)N1CCC(C(=O)O)CC1=O | -44.3 | -44.4 |
| CCCOC(S)=CC(C)C | CCCOC(=S)CC(C)C | -14.8 | -13.5 |